Enthalpies of isomers (computed, gas phase, 298.15 K):

C7H11NS (±0.018 eV)

isomer,enthalpy above the lowest of these (eV)
Cc1ccc(N(C)C)s1,0.899
CC(C)(C)c1cncs1,0.198
CCc1csc(CC)n1,0.077
Cc1nc(C(C)C)cs1,0.009
Cc1csc(C(C)C)n1,0.000

C6H11NO3 (±0.009 eV)

isomer,enthalpy above the lowest of these (eV)
O=[N+]([O-])[C@@H]1CC[C@H](O)CC1,0.008
O=[N+]([O-])[C@@H]1CC[C@@H](O)CC1,0.000